Distorted molecules, computed positions (Å) and forces (eV/Å, ±0.009). Atoms in the order of the SMILES, hydrogens last

CC(=O)C[C@@H](O)/C=C/C=O

Energy above the relaxed shape: 6.314 eV

atom	x (Å)	y (Å)	z (Å)	Fx (eV/Å)	Fy (eV/Å)	Fz (eV/Å)
C1	-0.120	1.009	-3.242	-2.334	-4.971	-2.578
C2	-0.190	1.280	-1.854	-2.427	4.878	4.817
O3	-0.631	2.538	-1.440	2.561	-6.978	-1.875
C4	0.071	-0.003	-0.656	4.946	4.708	-6.471
C5	0.152	0.775	0.552	3.297	-1.952	2.623
O6	-1.107	1.028	0.927	-2.799	5.548	-0.271
C7	0.659	-0.375	1.454	-5.275	-1.174	4.336
C8	-0.226	-1.119	2.459	7.493	4.614	-7.326
C9	0.368	-2.045	3.176	-1.256	-7.330	6.673
O10	-0.205	-2.731	4.179	1.434	3.028	-3.324
H11	-0.471	1.674	-3.934	-0.773	2.712	-0.995
H12	0.718	0.548	-3.754	0.653	-0.239	0.896
H13	-1.027	0.098	-3.530	2.415	2.088	1.308
H14	1.112	-0.368	-1.006	-1.510	0.359	0.524
H15	-0.617	-0.693	-0.932	-2.425	-2.015	0.298
H16	0.953	1.672	0.527	-1.976	-1.915	-0.096
H17	-1.304	1.993	0.477	0.389	-3.486	1.396
H18	1.460	-0.982	1.247	2.466	-0.604	-0.721
H19	-1.079	-0.789	2.672	-6.896	2.673	1.667
H20	1.277	-2.510	2.970	2.018	0.058	-0.883

Bond to hydrogen, length, relaxed length, force on H away from its neighbour:
C1–H11 1.022 1.085 2.704
C1–H12 1.085 1.090 0.183
C1–H13 1.317 1.091 -3.393
C4–H14 1.157 1.093 -1.630
C4–H15 1.013 1.094 2.939
C5–H16 1.203 1.097 -2.742
O6–H17 1.083 0.963 -3.758
C7–H18 1.026 1.086 2.428
C8–H19 0.939 1.080 7.581
C9–H20 1.042 1.107 1.910

C=C[C@@H](CC#N)S/C=C/N

Energy above the relaxed shape: 1.277 eV

atom	x (Å)	y (Å)	z (Å)	Fx (eV/Å)	Fy (eV/Å)	Fz (eV/Å)
C1	0.978	1.770	-0.043	0.478	-3.449	-0.960
C2	0.008	1.406	-0.940	3.109	-0.126	2.407
C3	-0.129	0.079	-1.525	-0.108	-1.245	-1.921
C4	1.073	-0.899	-1.375	-1.193	0.776	-6.704
C5	2.250	-0.305	-2.108	-0.106	-0.660	1.000
N6	3.246	0.092	-2.549	-0.325	0.019	-0.154
S7	-1.581	-0.804	-0.890	-0.863	0.269	-0.235
C8	-1.160	-1.129	0.758	1.151	-3.364	-2.579
C9	-1.506	-0.392	1.746	-2.611	6.094	-0.476
N10	-1.246	-0.482	3.037	-0.310	1.026	1.626
H11	1.829	1.017	0.273	-1.805	1.748	-0.698
H12	0.957	2.700	0.437	0.077	1.164	0.471
H13	-0.726	2.102	-1.126	-1.664	1.348	-0.629
H14	-0.398	0.152	-2.639	0.447	-0.024	1.423
H15	1.294	-0.993	-0.408	0.930	-1.060	3.739
H16	0.757	-1.844	-1.999	0.798	1.500	1.828
H17	-0.725	-2.111	0.915	0.223	0.029	0.156
H18	-2.020	0.632	1.421	0.960	-2.197	0.897
H19	-1.813	0.073	3.667	0.340	-0.495	-0.201
H20	-0.953	-1.363	3.330	0.470	-1.353	1.009

Bond to hydrogen, length, relaxed length, force on H away from its neighbour:
C1–H11 1.179 1.081 -2.605
C1–H12 1.047 1.080 1.249
C2–H13 1.028 1.084 2.214
C3–H14 1.148 1.091 -1.487
C4–H15 0.996 1.091 3.935
C4–H16 1.176 1.088 -2.390
C8–H17 1.085 1.083 0.086
C9–H18 1.191 1.082 -2.548
N10–H19 1.013 1.004 -0.586
N10–H20 0.974 1.005 1.669

CC#C[C@@H]1C[C@H]1/C=C/c1ccc(F)cc1

Energy above the relaxed shape: 2.770 eV

atom	x (Å)	y (Å)	z (Å)	Fx (eV/Å)	Fy (eV/Å)	Fz (eV/Å)
C1	-1.420	-5.999	0.208	-2.082	-5.550	0.719
C2	-1.137	-4.691	0.470	0.613	4.844	0.532
C3	-0.947	-3.492	0.617	1.055	-0.444	0.299
C4	-0.512	-2.108	0.850	-9.458	-1.199	-3.392
C5	-1.705	-1.164	1.341	0.669	-4.014	-5.754
C6	-1.130	-1.052	-0.109	1.545	0.427	1.088
C7	-0.157	0.104	-0.563	-6.512	-2.583	6.037
C8	-0.162	1.202	0.111	0.623	5.067	2.804
C9	0.750	2.385	-0.239	-2.097	-2.307	1.019
C10	0.511	3.570	0.373	-0.136	1.680	1.227
C11	1.287	4.709	0.104	-2.537	0.954	1.888
C12	2.200	4.639	-0.833	3.661	-1.524	-3.209
F13	2.980	5.726	-1.120	-0.599	-0.595	0.044
C14	2.501	3.403	-1.523	-2.548	0.461	2.447
C15	1.740	2.271	-1.171	1.511	1.466	-1.413
H16	-2.557	-6.274	0.240	1.882	0.732	-0.027
H17	-1.068	-6.369	-0.751	0.121	0.158	-0.161
H18	-0.958	-6.705	0.994	-0.579	1.023	-1.060
H19	0.306	-1.895	1.255	6.841	1.363	3.078
H20	-1.464	-0.441	1.949	0.976	3.532	3.311
H21	-2.664	-1.647	1.330	-0.138	0.095	0.494
H22	-1.729	-1.488	-0.899	0.010	0.068	0.077
H23	0.334	-0.129	-1.337	3.930	-1.220	-5.721
H24	-0.798	1.517	1.092	1.210	-1.485	-2.570
H25	-0.256	3.681	1.138	0.051	-0.259	-0.254
H26	1.073	5.691	0.545	0.095	-0.633	0.057
H27	3.172	3.339	-2.297	1.633	0.143	-1.458
H28	1.875	1.346	-1.699	0.261	-0.197	-0.103

Bond to hydrogen, length, relaxed length, force on H away from its neighbour:
C1–H16 1.170 1.088 -2.001
C1–H17 1.087 1.088 0.128
C1–H18 1.153 1.089 -1.581
C4–H19 0.937 1.082 7.610
C5–H20 0.975 1.078 4.925
C5–H21 1.074 1.080 0.075
C6–H22 1.083 1.082 -0.089
C7–H23 0.946 1.085 7.023
C8–H24 1.211 1.085 -3.104
C10–H25 1.089 1.083 -0.241
C11–H26 1.098 1.080 -0.562
C14–H27 1.026 1.080 2.158
C15–H28 1.074 1.081 0.253